Calculated effects of one substituent (gas phase, 298.15 K, machine-learned potential, ±0.5 kcal/mol)

Bond dissociation enthalpy:

substituent: molecule | product | bond dissociation enthalpy (kcal/mol)
- H: COCOCC(F)F | [CH2]OC + [O]CC(F)F | 89.6
- methoxymethyl: COCCOCOCC(F)F | [CH2]OCCOC + [O]CC(F)F | 89.7
- vinyl: C=CCOCOCC(F)F | [CH2]OCC=C + [O]CC(F)F | 89.8
- phenoxy: FC(F)COCOCOc1ccccc1 | [O]CC(F)F + [CH2]OCOc1ccccc1 | 89.9
- fluoromethyl: FCCOCOCC(F)F | [CH2]OCCF + [O]CC(F)F | 90.1
- mercapto: FC(F)COCOCS | [O]CC(F)F + [CH2]OCS | 90.2

Deprotonation enthalpy:

substituent: molecule | product | deprotonation enthalpy (kcal/mol)
- nitro: CC(=O)c1cccc(CC[N+](=O)[O-])c1 | CC(=O)c1cccc(C[CH-][N+](=O)[O-])c1 | 345.8
- formyl: CC(=O)c1cccc(CCC=O)c1 | CC(=O)c1cccc(C[CH-]C=O)c1 | 351.7
- acetyl: CC(=O)CCc1cccc(C(C)=O)c1 | CC(=O)[CH-]Cc1cccc(C(C)=O)c1 | 354.7
- carboxy: CC(=O)c1cccc(CCC(=O)O)c1 | CC(=O)c1cccc(C[CH-]C(=O)O)c1 | 357.7
- methylsulfonyl: CC(=O)c1cccc(CCS(C)(=O)=O)c1 | CC(=O)c1cccc(C[CH-]S(C)(=O)=O)c1 | 360.6
- methoxycarbonyl: COC(=O)CCc1cccc(C(C)=O)c1 | COC(=O)[CH-]Cc1cccc(C(C)=O)c1 | 360.8
- carbamoyl: CC(=O)c1cccc(CCC(N)=O)c1 | CC(=O)c1cccc(C[CH-]C(N)=O)c1 | 363.5
- cyano: CC(=O)c1cccc(CCC#N)c1 | CC(=O)c1cccc(C[CH-]C#N)c1 | 364.3

- carboxy: NCNC(=O)NCC(=O)O | NC[N-]C(=O)NCC(=O)O | 339.7
- methylsulfonyl: CS(=O)(=O)CNC(=O)NCN | CS(=O)(=O)CNC(=O)[N-]CN | 344.4
- nitro: NCNC(=O)NC[N+](=O)[O-] | NC[N-]C(=O)NC[N+](=O)[O-] | 345.4
- bromo: NCNC(=O)NCBr | NC[N-]C(=O)NCBr | 345.7
- cyano: N#CCNC(=O)NCN | N#CCNC(=O)[N-]CN | 346.8
- carbamoyl: NCNC(=O)NCC(N)=O | NC[N-]C(=O)NCC(N)=O | 347.2
- chloro: NCNC(=O)NCCl | NC[N-]C(=O)NCCl | 347.5
- acetyl: CC(=O)CNC(=O)NCN | CC(=O)CNC(=O)[N-]CN | 349.9
- hydroxymethyl: NCNC(=O)NCCO | NC[N-]C(=O)NCCO | 350.0
- acetamido: CC(=O)NCNC(=O)NCN | CC(=O)NCNC(=O)[N-]CN | 350.4
- fluoro: NCNC(=O)NCF | NC[N-]C(=O)NCF | 350.7
- acetoxy: CC(=O)OCNC(=O)NCN | CC(=O)OCNC(=O)[N-]CN | 350.8
- formyl: NCNC(=O)NCC=O | NC[N-]C(=O)NCC=O | 350.9
- hydroxy: NCNC(=O)NCO | NC[N-]C(=O)NCO | 351.2
- methylthio: CSCNC(=O)NCN | CSCNC(=O)[N-]CN | 351.4
- trifluoromethyl: NCNC(=O)NCC(F)(F)F | NC[N-]C(=O)NCC(F)(F)F | 351.5
- mercapto: NCNC(=O)NCS | NC[N-]C(=O)NCS | 351.8
- ethynyl: C#CCNC(=O)NCN | C#CCNC(=O)[N-]CN | 353.9
- benzyl: NCNC(=O)NCCc1ccccc1 | NC[N-]C(=O)NCCc1ccccc1 | 354.2
- phenyl: NCNC(=O)NCc1ccccc1 | NC[N-]C(=O)NCc1ccccc1 | 354.3
- vinyl: C=CCNC(=O)NCN | C=CCNC(=O)[N-]CN | 355.7
- methoxycarbonyl: COC(=O)CNC(=O)NCN | COC(=O)CNC(=O)[N-]CN | 356.0
- aminomethyl: NCCNC(=O)NCN | NCCNC(=O)[N-]CN | 356.1
- isopropyl: CC(C)CNC(=O)NCN | CC(C)CNC(=O)[N-]CN | 356.2
- tert-butyl: CC(C)(C)CNC(=O)NCN | CC(C)(C)CNC(=O)[N-]CN | 356.4
- ethyl: CCCNC(=O)NCN | CCCNC(=O)[N-]CN | 357.2
- cyclopropyl: NCNC(=O)NCC1CC1 | NC[N-]C(=O)NCC1CC1 | 357.2
- methyl: CCNC(=O)NCN | CCNC(=O)[N-]CN | 357.4
- methoxy: COCNC(=O)NCN | COCNC(=O)[N-]CN | 357.5
- H: CNC(=O)NCN | CNC(=O)[N-]CN | 358.4
- dimethylamino: CN(C)CNC(=O)NCN | CN(C)CNC(=O)[N-]CN | 358.7